Proton affinities of CCOc1ncc2[nH]nnc2n1 (computed, isolated molecules, 298.15 K, ±0.5 kcal/mol):

ion formed: atom, proton affinity (kcal/mol)
CCOc1ncc2[nH]nnc2[nH+]1: N, 217.6
CCOc1nc2nn[nH]c2c[nH+]1: N, 215.3
CCOc1ncc2[nH]n[nH+]c2n1: N, 214.5
CCOc1ncc2[nH][nH+]nc2n1: N, 197.8
CC[OH+]c1ncc2[nH]nnc2n1: O, 187.5